Isomers, calculated (isolated molecules, 298.15 K, ±0.9 kJ/mol):

**C10H20N2**

isomer	enthalpy above the lowest of these (kJ/mol)
C1CC[C@@H]2CCNCC[C@@H]2NC1	6.1
C1CC[C@@H]2CCNCC[C@H]2NC1	0.0

**C14H21BrFN4O3P**

isomer	enthalpy above the lowest of these (kJ/mol)
CP(C)[C@@]12CC[C@@H](OCn3cnnn3)C[C@H]1[C@@H](C(=O)O)C[C@@]2(F)Br	25.8
CP(C)[C@@]12CC[C@@H](OCn3cnnn3)C[C@@H]1[C@H](C(=O)O)C[C@]2(F)Br	8.1
CP(C)[C@@]12CC[C@H](OCn3cnnn3)C[C@@H]1[C@@H](C(=O)O)C[C@@]2(F)Br	4.6
CP(C)[C@@]12CC[C@H](OCn3cnnn3)C[C@@H]1[C@@H](C(=O)O)C[C@]2(F)Br	0.0

**C5H6N2O2**

isomer	enthalpy above the lowest of these (kJ/mol)
COC(=O)[C@@H]1N[C@@H]1C#N	4.2
COC(=O)[C@@H]1N[C@H]1C#N	0.0